Enthalpies of homolysis, computed (isolated molecules, 298.15 K, machine-learned potential, ±1.8 kJ/mol)

**C=C=CC1CC1**

bond: radicals formed | enthalpy of homolysis (kJ/mol)
C-C: [CH]=C=C + [CH]1CC1 | 372.6
C-H: [CH]=C=CC1CC1 + [H] (hydrogen atom) | 367.7
C-H: C=C=[C]C1CC1 + [H] (hydrogen atom) | 365.5
C-H: C=C=C[C]1CC1 + [H] (hydrogen atom) | 409.5
C-H: C=C=CC1[CH]C1 + [H] (hydrogen atom) | 453.9

**FC1CC1Br**

C-F: [F] (fluorine atom) + BrC1[CH]C1 | 491.9
C-Br: FC1[CH]C1 + [Br] (bromine atom) | 319.0
C-H: F[C]1CC1Br + [H] (hydrogen atom) | 451.6
C-H: FC1[CH]C1Br + [H] (hydrogen atom) | 454.3
C-H: FC1C[C]1Br + [H] (hydrogen atom) | 444.1

**NC(=O)CPO**

C-N: [NH2] (amino radical) + O=[C]CPO | 419.0
C-C: N[C]=O + [CH2]PO | 366.2
C-P: [CH2]C(N)=O + O[PH] | 302.7
O-P: NC(=O)C[PH] + [OH] (hydroxyl radical) | 415.2
N-H: [NH]C(=O)CPO + [H] (hydrogen atom) | 474.3
C-H: NC(=O)[CH]PO + [H] (hydrogen atom) | 387.8
P-H: NC(=O)C[P]O + [H] (hydrogen atom) | 321.0
O-H: NC(=O)CP[O] + [H] (hydrogen atom) | 346.8

**O=C(O)c1nnon1**

C-O: O=[C]c1nnon1 + [OH] (hydroxyl radical) | 457.5
C-C: O=[C]O + [c]1nnon1 | 452.7
O-H: [O]C(=O)c1nnon1 + [H] (hydrogen atom) | 469.3

**CC#CN**

C-C: [CH3] (methyl radical) + [C]#CN | 456.9
C-N: [C]#CC + [NH2] (amino radical) | 497.2
C-H: [CH2]C#CN + [H] (hydrogen atom) | 372.5
N-H: CC#C[NH] + [H] (hydrogen atom) | 356.2

**CCCSCC(N)=O**

C-C: [CH3] (methyl radical) + [CH2]CSCC(N)=O | 371.1
C-C: [CH2]C (ethyl radical) + [CH2]SCC(N)=O | 345.8
C-S: [CH2]CC + NC(=O)C[S] | 312.6
C-S: CCC[S] + [CH2]C(N)=O | 298.5
C-C: [CH2]SCCC + N[C]=O | 337.4
C-N: CCCSC[C]=O + [NH2] (amino radical) | 420.4
C-H: [CH2]CCSCC(N)=O + [H] (hydrogen atom) | 425.5
C-H: C[CH]CSCC(N)=O + [H] (hydrogen atom) | 406.9
C-H: CC[CH]SCC(N)=O + [H] (hydrogen atom) | 393.4
C-H: CCCS[CH]C(N)=O + [H] (hydrogen atom) | 371.3
N-H: CCCSCC([NH])=O + [H] (hydrogen atom) | 474.0